Calculated positions (Å) and forces (meV/Å, ±9), distorted molecules. Atoms in the order of the SMILES, hydrogens last

**S[C@@H]1O[C@@H]1c1ccncc1**

Energy above the relaxed shape: 293 meV

17
positions, forces
S 2.924 0.410 -0.220 286 141 -368
C 2.010 0.668 1.260 1174 864 541
O 1.498 -0.466 1.927 -225 -35 555
C 0.574 0.491 1.416 -623 875 401
C -0.308 0.068 0.320 -1052 -401 -706
C -0.291 -1.234 -0.172 2231 190 1184
C -1.075 -1.560 -1.240 -1495 -876 -828
N -1.989 -0.770 -1.772 35 2079 202
C -2.030 0.530 -1.271 -754 -2799 -1755
C -1.257 0.952 -0.267 1953 164 1963
H 1.937 -0.150 -0.929 -31 -10 24
H 2.530 1.430 1.914 -635 -966 -740
H 0.107 1.174 2.150 161 -608 -220
H 0.460 -1.951 0.217 -719 524 -192
H -1.082 -2.557 -1.667 302 -31 153
H -2.738 1.149 -1.762 -499 528 -190
H -1.318 1.952 0.117 -109 360 -24

Bond to hydrogen, length, relaxed length, force on H away from its neighbour:
S1–H11 1.338 1.338 14
C2–H12 1.131 1.085 -1371
C4–H13 1.106 1.085 -589
C6–H14 1.109 1.081 -893
C7–H15 1.085 1.082 -34
C9–H16 1.061 1.082 729
C10–H17 1.073 1.081 333

**OCCC[SiH2]C1CCC1**

Energy above the relaxed shape: 269 meV

25
positions, forces
O 0.526 1.762 -3.342 -3 2 5
C 1.624 1.925 -2.459 21 9 -12
C 1.453 1.164 -1.156 -31 3 -26
C 0.266 1.651 -0.322 8 -54 -34
Si 0.102 0.747 1.311 -212 726 255
C -0.274 -1.024 1.076 3629 -1832 -1977
C -1.482 -1.498 0.276 -913 214 130
C -1.574 -2.718 1.216 -49 -169 -36
C -0.656 -1.973 2.206 -689 99 599
H -0.240 2.177 -2.942 -5 0 0
H 1.792 2.987 -2.248 -3 2 2
H 2.491 1.552 -3.001 -3 1 1
H 1.334 0.104 -1.391 6 -22 -1
H 2.377 1.264 -0.580 16 1 9
H 0.357 2.725 -0.131 0 -26 24
H -0.670 1.507 -0.872 14 -1 8
H -1.054 1.285 2.070 21 168 26
H 1.327 0.968 2.116 7 -82 -18
H 0.678 -1.532 0.543 -1706 1127 1005
H -2.298 -0.797 0.461 -271 -155 -124
H -1.409 -1.677 -0.795 171 90 65
H -1.064 -3.578 0.785 5 -9 -5
H -2.560 -3.025 1.561 25 5 -6
H -1.237 -1.405 2.932 -143 -225 217
H 0.103 -2.548 2.732 106 128 -105

Bond to hydrogen, length, relaxed length, force on H away from its neighbour:
O1–H10 0.959 0.959 4
C2–H11 1.096 1.096 2
C2–H12 1.088 1.088 -3
C3–H13 1.092 1.092 21
C3–H14 1.093 1.093 18
C4–H15 1.095 1.095 -21
C4–H16 1.095 1.095 -16
Si5–H17 1.484 1.484 58
Si5–H18 1.482 1.482 -16
C6–H19 1.204 1.094 -2270
C7–H20 1.092 1.092 82
C7–H21 1.088 1.088 -67
C8–H22 1.089 1.089 11
C8–H23 1.089 1.089 -26
C9–H24 1.090 1.090 104
C9–H25 1.088 1.088 -44

**N#C[C@@](N)(COC(F)(F)F)[C@H]1CO1**

Energy above the relaxed shape: 1859 meV

20
positions, forces
N 1.168 -2.284 1.627 -3541 8090 -8646
C 0.771 -1.376 0.657 3548 -8169 8708
C 0.349 -0.412 -0.388 -26 67 -120
N -0.236 -1.055 -1.551 32 -26 16
C -0.664 0.555 0.206 -41 13 78
O -1.814 -0.219 0.554 -1 -5 -9
C -2.815 0.475 1.119 -12 13 29
F -2.442 1.064 2.258 1 -7 -15
F -3.274 1.442 0.319 2 8 -10
F -3.801 -0.359 1.378 9 -6 -6
C 1.544 0.388 -0.869 90 6 7
C 2.802 0.481 -0.132 -13 -12 -23
O 2.665 -0.385 -1.268 -19 29 6
H -1.047 -1.596 -1.283 -22 -14 11
H 0.440 -1.683 -1.967 -1 6 3
H -0.259 1.041 1.093 3 -1 -4
H -0.931 1.290 -0.551 -1 8 -22
H 1.268 1.174 -1.563 -9 -3 0
H 2.907 -0.032 0.814 -10 -9 4
H 3.435 1.342 -0.295 9 13 -6

Bond to hydrogen, length, relaxed length, force on H away from its neighbour:
N4–H14 1.011 1.011 28
N4–H15 1.012 1.012 -6
C5–H16 1.089 1.089 -3
C5–H17 1.088 1.088 21
C11–H18 1.084 1.084 0
C12–H19 1.081 1.081 7
C12–H20 1.081 1.081 17

**C1=CC1C1CCC1**

Energy above the relaxed shape: 1111 meV

17
positions, forces
C -1.984 -1.636 0.169 -1312 3603 -1406
C -2.609 -0.498 -0.172 1985 -1541 70
C -1.078 -0.580 -0.553 -3764 -1553 2072
C -0.147 0.150 0.245 4719 -909 -122
C 1.448 -0.447 0.264 -2536 -4536 1141
C 1.941 0.877 0.255 532 3047 -2313
C 0.583 1.370 -0.295 -663 1850 96
H -2.164 -2.609 0.531 239 -784 441
H -3.458 0.192 -0.180 420 -628 -25
H -0.828 -0.887 -1.512 540 57 -1848
H -0.403 0.245 1.261 -698 296 1127
H 1.776 -1.124 1.118 -547 663 -1032
H 1.582 -0.983 -0.676 60 -9 3
H 2.845 1.065 -0.336 -205 186 140
H 2.061 1.246 1.206 493 912 2222
H 0.565 1.415 -1.367 88 -350 -687
H 0.125 2.335 0.009 649 -303 123

Bond to hydrogen, length, relaxed length, force on H away from its neighbour:
C1–H8 1.054 1.073 835
C2–H9 1.094 1.074 -722
C3–H10 1.038 1.090 1821
C4–H11 1.052 1.092 1285
C5–H12 1.138 1.088 -1326
C5–H13 1.090 1.092 9
C6–H14 1.096 1.087 -213
C6–H15 1.027 1.089 2443
C7–H16 1.073 1.091 670
C7–H17 1.111 1.088 -497

**CC(=O)NCC(=O)/C=C/c1ccc(F)cc1**

Energy above the relaxed shape: 2851 meV

28
positions, forces
C 3.327 3.723 -3.241 -17 -11 -22
C 2.973 3.136 -1.898 22 4 32
O 3.618 3.375 -0.890 -15 -5 -14
N 1.896 2.315 -1.875 0 -5 13
C 1.503 1.655 -0.666 2 -18 8
C 0.366 0.700 -0.945 5 31 -137
O -0.086 0.574 -2.068 11 0 71
C -0.133 -0.054 0.221 -79 -129 186
C -1.103 -0.968 0.069 -340 -296 -338
C -1.698 -1.804 1.106 4414 4157 3321
C -1.362 -1.692 2.462 1006 953 797
C -1.948 -2.515 3.409 90 66 173
C -2.876 -3.455 2.991 -545 -865 1338
F -3.442 -4.252 3.908 53 11 247
C -3.237 -3.599 1.665 -2321 -3681 5887
C -2.562 -2.735 1.042 -3326 -799 -14660
H 4.288 3.317 -3.551 -3 3 -2
H 2.584 3.509 -4.007 14 5 12
H 3.439 4.798 -3.131 -2 3 0
H 1.381 2.079 -2.706 -2 -3 -8
H 1.187 2.371 0.099 -1 -4 4
H 2.338 1.097 -0.230 -10 12 2
H 0.327 0.154 1.179 -4 -1 1
H -1.483 -1.106 -0.938 -66 -63 -3
H -0.641 -0.956 2.782 81 49 220
H -1.701 -2.439 4.457 -14 -9 -37
H -3.965 -4.345 1.383 163 276 -465
H -2.911 -2.857 -0.315 885 321 3373

Bond to hydrogen, length, relaxed length, force on H away from its neighbour:
C1–H17 1.088 1.088 -3
C1–H18 1.088 1.088 -19
C1–H19 1.086 1.086 3
N4–H20 1.006 1.006 8
C5–H21 1.094 1.094 0
C5–H22 1.095 1.095 -13
C8–H23 1.083 1.083 -1
C9–H24 1.085 1.085 34
C11–H25 1.079 1.079 153
C12–H26 1.079 1.079 -40
C15–H27 1.080 1.080 -179
C16–H28 1.406 1.081 -3502

**CS(=O)(=O)/C=N/C(=O)CCl**

Energy above the relaxed shape: 4267 meV

16
positions, forces
C -0.994 1.771 1.151 3939 -1602 15629
S -1.267 0.102 1.735 -577 4426 -7368
O -2.595 -0.235 1.836 -3558 -1097 -166
O -0.415 -0.065 2.740 5631 -1747 7586
C -0.443 -0.611 0.381 -2139 -8583 3955
N -0.012 -0.088 -0.595 2895 1975 -5943
C 0.566 -0.919 -1.667 -6548 -4786 208
O -0.193 -1.909 -2.125 3946 5006 1965
C 1.901 -0.672 -2.128 -20 2276 3720
Cl 2.956 -0.477 -0.667 -52 -267 -501
H -1.535 2.307 2.066 1138 -478 -2130
H 0.059 1.984 1.179 217 -50 33
H -1.379 1.909 0.387 -6573 2600 -12771
H -0.407 -1.974 0.569 9 3742 -530
H 2.204 -1.399 -2.715 1630 -3649 -2502
H 1.974 0.225 -2.619 62 2233 -1184

Bond to hydrogen, length, relaxed length, force on H away from its neighbour:
C1–H11 1.190 1.088 -2370
C1–H12 1.075 1.085 204
C1–H13 0.867 1.085 14593
C5–H14 1.376 1.092 -3778
C9–H15 0.982 1.084 4699
C9–H16 1.025 1.088 2525